# Tautomers, computed (isolated molecules, 298.15 K, ±0.5 kcal/mol)

tautomer A: tautomer B; ΔH (A to B) (kcal/mol); ΔG (A to B) (kcal/mol); B at equilibrium (%)
CCCC(N)C=[N+]([O-])O: CCCC(N)C[N+](=O)[O-]; -12.3; -12.0; >99
C=CCOC(=O)C(O)=[N+]([O-])O: C=CCOC(=O)C(O)[N+](=O)[O-]; -12.4; -12.2; >99
C=CCOC(O)=C(O)[N+](=O)[O-]: C=CCOC(=O)C(O)[N+](=O)[O-]; -14.9; -15.9; >99
C=CCOC(O)C(=O)[N+](=O)[O-]: C=CCOC(=O)C(O)[N+](=O)[O-]; -18.5; -18.4; >99